**Electron affinities of radicals, calculated (isolated molecules, 298.15 K, machine-learned potential, ±0.5 kcal/mol)**

| radical | anion | electron affinity (kcal/mol) |
| --- | --- | --- |
| [O]Cc1c[nH]c2cc(O)ccc12 | [O-]Cc1c[nH]c2cc(O)ccc12 | 47.1 |
| [O]Cc1ccc2c(Cc3ccccc3)c[nH]c2c1 | [O-]Cc1ccc2c(Cc3ccccc3)c[nH]c2c1 | 49.4 |
| [O]c1ccc2c(CO)c[nH]c2c1 | [O-]c1ccc2c(CO)c[nH]c2c1 | 49.7 |
| [O]Cc1c[nH]c2cc(S)ccc12 | [O-]Cc1c[nH]c2cc(S)ccc12 | 49.9 |
| [O]Cc1c[nH]c2cc(Cl)ccc12 | [O-]Cc1c[nH]c2cc(Cl)ccc12 | 50.4 |
| [O]Cc1ccc2c(CO)c[nH]c2c1 | [O-]Cc1ccc2c(CO)c[nH]c2c1 | 50.9 |
| OCc1c[nH]c2cc([S])ccc12 | OCc1c[nH]c2cc([S-])ccc12 | 53.0 |
| [O]Cc1ccc2c(C(F)(F)F)c[nH]c2c1 | [O-]Cc1ccc2c(C(F)(F)F)c[nH]c2c1 | 54.3 |
| OCC1=C[N]c2cc(O)ccc21 | OCc1c[n-]c2cc(O)ccc12 | 59.3 |
| OCc1ccc2c(c1)[N]C=C2Cc1ccccc1 | OCc1ccc2c(Cc3ccccc3)c[n-]c2c1 | 61.1 |
| OCC1=C[N]c2cc(S)ccc21 | OCc1c[n-]c2cc(S)ccc12 | 64.5 |
| OCC1=C[N]c2cc(CO)ccc21 | OCc1ccc2c(CO)c[n-]c2c1 | 65.5 |
| OCC1=C[N]c2cc(Cl)ccc21 | OCc1c[n-]c2cc(Cl)ccc12 | 66.7 |
| OCc1ccc2c(c1)[N]C=C2C(F)(F)F | OCc1ccc2c(C(F)(F)F)c[n-]c2c1 | 75.5 |